# Deprotonation enthalpies (computed, isolated molecules, 298.15 K, ±0.5 kcal/mol)

## CC(=O)CC(=S)OCO

ion formed,atom,deprotonation enthalpy (kcal/mol)
CC(=O)[CH-]C(=S)OCO,C,331.0
[CH2-]C(=O)CC(=S)OCO,C,347.5

## CCC1CCNC1

ion formed,atom,deprotonation enthalpy (kcal/mol)
CCC1CC[N-]C1,N,390.7